## Enthalpies of homolysis (computed, gas phase, 298.15 K, from a machine-learned potential, ±0.02 eV)

### C#Cc1nc2ccc(CC)cc2[nH]1

| bond | radicals formed | enthalpy of homolysis (eV) |
| --- | --- | --- |
| C-C | [C]#C + CCc1ccc2n[c][nH]c2c1 | 6.151 |
| C-H | [C]#Cc1nc2ccc(CC)cc2[nH]1 + hydrogen atom, [H] | 5.572 |
| C-H | C#Cc1nc2[c]cc(CC)cc2[nH]1 + hydrogen atom, [H] | 4.966 |
| C-H | C#Cc1nc2ccc(CC)[c]c2[nH]1 + hydrogen atom, [H] | 4.925 |
| C-H | C#Cc1nc2c[c]c(CC)cc2[nH]1 + hydrogen atom, [H] | 4.897 |
| C-C | C#Cc1nc2cc[c]cc2[nH]1 + ethyl radical, [CH2]C | 4.444 |
| C-H | C#Cc1nc2ccc(C[CH2])cc2[nH]1 + hydrogen atom, [H] | 4.406 |
| N-H | C#CC1=Nc2ccc(CC)cc2[N]1 + hydrogen atom, [H] | 4.243 |
| C-H | C#Cc1nc2ccc([CH]C)cc2[nH]1 + hydrogen atom, [H] | 3.750 |
| C-C | C#Cc1nc2ccc([CH2])cc2[nH]1 + methyl radical, [CH3] | 3.328 |

### C#Cc1nc2ccc(CN)cc2[nH]1

| bond | radicals formed | enthalpy of homolysis (eV) |
| --- | --- | --- |
| C-C | [C]#C + NCc1ccc2n[c][nH]c2c1 | 6.147 |
| C-H | [C]#Cc1nc2ccc(CN)cc2[nH]1 + hydrogen atom, [H] | 5.568 |
| C-H | C#Cc1nc2[c]cc(CN)cc2[nH]1 + hydrogen atom, [H] | 4.969 |
| C-H | C#Cc1nc2ccc(CN)[c]c2[nH]1 + hydrogen atom, [H] | 4.937 |
| C-H | C#Cc1nc2c[c]c(CN)cc2[nH]1 + hydrogen atom, [H] | 4.898 |
| N-H | C#Cc1nc2ccc(C[NH])cc2[nH]1 + hydrogen atom, [H] | 4.323 |
| N-H | C#CC1=Nc2ccc(CN)cc2[N]1 + hydrogen atom, [H] | 4.279 |
| C-C | C#Cc1nc2cc[c]cc2[nH]1 + [CH2]N | 4.157 |
| C-H | C#Cc1nc2ccc([CH]N)cc2[nH]1 + hydrogen atom, [H] | 3.461 |
| C-N | C#Cc1nc2ccc([CH2])cc2[nH]1 + amino radical, [NH2] | 3.155 |

### C#Cc1nc2ccc(CO)cc2[nH]1

| bond | radicals formed | enthalpy of homolysis (eV) |
| --- | --- | --- |
| C-C | [C]#C + OCc1ccc2n[c][nH]c2c1 | 6.149 |
| C-H | [C]#Cc1nc2ccc(CO)cc2[nH]1 + hydrogen atom, [H] | 5.591 |
| C-H | C#Cc1nc2[c]cc(CO)cc2[nH]1 + hydrogen atom, [H] | 4.974 |
| C-H | C#Cc1nc2ccc(CO)[c]c2[nH]1 + hydrogen atom, [H] | 4.970 |
| C-H | C#Cc1nc2c[c]c(CO)cc2[nH]1 + hydrogen atom, [H] | 4.904 |
| O-H | C#Cc1nc2ccc(C[O])cc2[nH]1 + hydrogen atom, [H] | 4.535 |
| C-C | C#Cc1nc2cc[c]cc2[nH]1 + [CH2]O | 4.322 |
| N-H | C#CC1=Nc2ccc(CO)cc2[N]1 + hydrogen atom, [H] | 4.287 |
| C-H | C#Cc1nc2ccc([CH]O)cc2[nH]1 + hydrogen atom, [H] | 3.573 |
| C-O | C#Cc1nc2ccc([CH2])cc2[nH]1 + hydroxyl radical, [OH] | 3.505 |

### C#Cc1nc2ccc(Cl)cc2[nH]1

| bond | radicals formed | enthalpy of homolysis (eV) |
| --- | --- | --- |
| C-C | [C]#C + Clc1ccc2n[c][nH]c2c1 | 6.155 |
| C-H | [C]#Cc1nc2ccc(Cl)cc2[nH]1 + hydrogen atom, [H] | 5.636 |
| C-H | C#Cc1nc2ccc(Cl)[c]c2[nH]1 + hydrogen atom, [H] | 5.004 |
| C-H | C#Cc1nc2[c]cc(Cl)cc2[nH]1 + hydrogen atom, [H] | 4.987 |
| C-H | C#Cc1nc2c[c]c(Cl)cc2[nH]1 + hydrogen atom, [H] | 4.980 |
| N-H | C#CC1=Nc2ccc(Cl)cc2[N]1 + hydrogen atom, [H] | 4.279 |
| C-Cl | C#Cc1nc2cc[c]cc2[nH]1 + chlorine atom, [Cl] | 4.202 |

### C#Cc1nc2ccc(N)cc2[nH]1

| bond | radicals formed | enthalpy of homolysis (eV) |
| --- | --- | --- |
| C-C | [C]#C + Nc1ccc2n[c][nH]c2c1 | 6.163 |
| C-H | [C]#Cc1nc2ccc(N)cc2[nH]1 + hydrogen atom, [H] | 5.412 |
| C-H | C#Cc1nc2[c]cc(N)cc2[nH]1 + hydrogen atom, [H] | 4.968 |
| C-H | C#Cc1nc2ccc(N)[c]c2[nH]1 + hydrogen atom, [H] | 4.960 |
| C-H | C#Cc1nc2c[c]c(N)cc2[nH]1 + hydrogen atom, [H] | 4.926 |
| C-N | C#Cc1nc2cc[c]cc2[nH]1 + amino radical, [NH2] | 4.499 |
| N-H | C#CC1=Nc2ccc(N)cc2[N]1 + hydrogen atom, [H] | 3.939 |
| N-H | C#Cc1nc2ccc([NH])cc2[nH]1 + hydrogen atom, [H] | 3.840 |

### C#Cc1nc2ccc(O)cc2[nH]1

| bond | radicals formed | enthalpy of homolysis (eV) |
| --- | --- | --- |
| C-C | [C]#C + Oc1ccc2n[c][nH]c2c1 | 6.157 |
| C-H | [C]#Cc1nc2ccc(O)cc2[nH]1 + hydrogen atom, [H] | 5.533 |
| C-H | C#Cc1nc2[c]cc(O)cc2[nH]1 + hydrogen atom, [H] | 4.978 |
| C-H | C#Cc1nc2ccc(O)[c]c2[nH]1 + hydrogen atom, [H] | 4.976 |
| C-H | C#Cc1nc2c[c]c(O)cc2[nH]1 + hydrogen atom, [H] | 4.927 |
| C-O | C#Cc1nc2cc[c]cc2[nH]1 + hydroxyl radical, [OH] | 4.821 |
| N-H | C#CC1=Nc2ccc(O)cc2[N]1 + hydrogen atom, [H] | 4.103 |
| O-H | C#Cc1nc2ccc([O])cc2[nH]1 + hydrogen atom, [H] | 3.644 |